## Calculated reaction enthalpies from bond strengths (isolated molecules, 298.15 K, bond dissociation enthalpies in kJ/mol, from a machine-learned potential, ±2 kJ/mol)

CC(C)(C)Br + hydrogen peroxide (OO) → methanol (CO) + CC(C)(O)Br: ΔH -210.5 kJ/mol
  broken: C-C in CC(C)(C)Br 370.7, O-O in hydrogen peroxide (OO) 209.5
  formed: C-O in methanol (CO) 384.1, C-O in CC(C)(O)Br 406.6

CC(=O)N=C[N+](=O)[O-] + hydrogen peroxide (OO) → O=[N+]([O-])C=NO + acetic acid (CC(=O)O): ΔH -177.5 kJ/mol
  broken: N-C in CC(=O)N=C[N+](=O)[O-] 340.4, O-O in hydrogen peroxide (OO) 209.5
  formed: N-O in O=[N+]([O-])C=NO 269.9, C-O in acetic acid (CC(=O)O) 457.5

C=C(C1CO1)C(C)(C)C + hydrogen fluoride (F) → CC(C)(C)F + vinyloxirane (C=CC1CO1): ΔH 22.7 kJ/mol
  broken: C-C in C=C(C1CO1)C(C)(C)C 399.0, F-H in hydrogen fluoride (F) 570.3
  formed: C-F in CC(C)(C)F 488.6, C-H in vinyloxirane (C=CC1CO1) 458.0